# Proton affinities, computed (gas phase, 298.15 K, from a machine-learned potential, ±1.9 kJ/mol)

## C#CC(=O)C=O

{"ion_formed": "C#CC(=[OH+])C=O", "atom": "O", "proton_affinity_kj_per_mol": 758.0}
{"ion_formed": "C#CC(=O)C=[OH+]", "atom": "O", "proton_affinity_kj_per_mol": 732.0}

## C#CCC(=O)C(=O)C#CC

{"ion_formed": "C#CCC(=O)C(=[OH+])C#CC", "atom": "O", "proton_affinity_kj_per_mol": 819.9}
{"ion_formed": "C#CCC(=[OH+])C(=O)C#CC", "atom": "O", "proton_affinity_kj_per_mol": 798.7}